Geometry (computed, isolated molecules, Å, at the energy minimum)

20
C7H8F3NO
H -1.091 -2.480 3.551
C -1.065 -0.984 -0.531
H 0.532 -2.080 2.963
O -1.886 -3.094 0.983
H -0.023 2.980 -2.677
C -0.598 0.337 -0.943
H -0.095 -3.738 2.830
H -2.152 -1.000 -0.460
N -0.508 -1.332 0.763
F 2.312 2.550 -0.442
F 2.214 4.037 -1.998
H -0.065 3.509 -0.996
C -0.985 -2.410 1.436
C -0.353 -2.684 2.777
C -0.191 1.422 -1.270
F 2.364 1.950 -2.509
H -0.787 -1.727 -1.280
C 0.302 2.734 -1.667
C 1.812 2.809 -1.652
H 0.262 -0.799 1.121
SMILES: CC(=O)NCC#CCC(F)(F)F